Conformers, calculated (isolated molecules, atoms numbered as in the SMILES, hydrogens last, machine-learned potential, ±0.004 eV):

**S/C=C\c1cccc(-c2ccc(Cl)cc2)c1**

conformer: shape, energy above the lowest (eV)
1: H17-S1-C2-C3 -167°; C2-C3-C4-C5 150°; C7-C8-C9-C10 35°, 0.000
2: H17-S1-C2-C3 171°; C2-C3-C4-C5 25°; C7-C8-C9-C10 142°, 0.022
3: H17-S1-C2-C3 8°; C2-C3-C4-C5 -135°; C7-C8-C9-C10 144°, 0.024
4: H17-S1-C2-C3 7°; C2-C3-C4-C5 47°; C7-C8-C9-C10 37°, 0.032
5: H17-S1-C2-C3 7°; C2-C3-C4-C5 47°; C7-C8-C9-C10 -38°, 0.035

**S/C=C\c1cccc(-c2cccs2)c1**

1: H15-S1-C2-C3 167°; C2-C3-C4-C5 -151°; C7-C8-C9-C10 154°, 0.000
2: H15-S1-C2-C3 -172°; C2-C3-C4-C5 159°; C7-C8-C9-C10 153°, 0.014
3: H15-S1-C2-C3 -8°; C2-C3-C4-C5 135°; C7-C8-C9-C10 -158°, 0.016
4: H15-S1-C2-C3 169°; C2-C3-C4-C5 28°; C7-C8-C9-C10 26°, 0.019
5: H15-S1-C2-C3 170°; C2-C3-C4-C5 26°; C7-C8-C9-C10 -26°, 0.019